**Calculated isomers of C7H10O4 (gas phase, 298.15 K, machine-learned potential, ±0.009 eV)**

isomer: ΔH relative to the lowest isomer listed (eV)
- COCOC(=O)/C=C\[C@H]1CO1: 0.041
- COCOC(=O)/C=C/[C@H]1CO1: 0.000